Tautomeric equilibria (calculated, gas phase, 298.15 K, machine-learned potential, ±1.7 kJ/mol)

tautomer A: tautomer B | ΔH (A to B) (kJ/mol) | ΔG (A to B) (kJ/mol) | B at equilibrium (%)
CP(C)C(O)=CC=O: CP(C)C(=O)CC=O | 13.6 | 6.7 | 6
CP(C)C(=O)C=CO: CP(C)C(=O)CC=O | 18.9 | 13.4 | <1
CP(C)C(O)=CCC(=O)O: CP(C)C(=O)CCC(=O)O | -37.2 | -39.8 | >99
CP(C)C(=O)CC=C(O)O: CP(C)C(=O)CCC(=O)O | -92.3 | -94.8 | >99
CP(C)C(O)=CC=C(O)O: CP(C)C(=O)CCC(=O)O | -122.8 | -124.7 | >99
CP(C)C(O)=C[Si](C)(C)C: CP(C)C(=O)C[Si](C)(C)C | -48.2 | -50.7 | >99
CP(C)C(O)=Cc1ccc(Cl)cc1: CP(C)C(=O)Cc1ccc(Cl)cc1 | -27.7 | -28.4 | >99
CP(C)C=C(O)Cl: CP(C)CC(=O)Cl | -68.8 | -67.9 | >99
CP(C)C=C(N)O: CP(C)CC(N)=O | -72.3 | -74.4 | >99
CP(C)CC(=N)O: CP(C)CC(N)=O | -48.9 | -52.6 | >99